## Tautomers, calculated (isolated molecules, 298.15 K, ±2 kJ/mol)

tautomer A: tautomer B, ΔH (A to B) (kJ/mol), ΔG (A to B) (kJ/mol)
- CC(=O)NCC(CO)C(F)F: C=C(O)NCC(CO)C(F)F, 117.9, 116.4
- CC(=O)NCC(CO)C(F)F: CC(O)=NCC(CO)C(F)F, 58.1, 58.5
- CN=C(CCC(=O)O)OC: CN=C(CC=C(O)O)OC, 94.4, 94.4
- C=CC1CC(S(C)(=O)=O)CCC1C=O: C=CC1CC(S(C)(=O)=O)CCC1=CO, 33.7, 34.4
- CC(=O)ON1CC(C)CC1=O: C=C(O)ON1CC(C)C=C1O, 186.5, 188.4
- CC(=O)ON1CC(C)CC1=O: C=C(O)ON1CC(C)CC1=O, 95.1, 98.6
- CC(=O)ON1CC(C)CC1=O: CC(=O)ON1CC(C)C=C1O, 83.4, 83.8
- C=CC=C(C(=C)C)C(=O)CN: C=C(C)C(C=CC)C(=O)C=N, 3.5, 3.6
- C=CC=C(C(=C)C)C(=O)CN: C=C(C)C(C=CC)=C(O)C=N, -15.2, -11.7
- C=CC=C(C(=C)C)C(=O)CN: C=CC=C(C(=C)C)C(O)C=N, 47.3, 49.1
- C=CC=C(C(=C)C)C(=O)CN: CC=CC(C(=O)C=N)=C(C)C, -13.5, -14.4
- [N-]=[N+]=CC(=O)CCCO: [N-]=[N+]=CC(O)=CCCO, 58.1, 57.7